## Computed isomers (gas phase, 298.15 K, machine-learned potential, ±0.3 kcal/mol)

### C6H7F3O2

isomer: ΔH relative to the lowest isomer listed (kcal/mol)
CC(=O)/C=C/COC(F)(F)F: 0.0
CC(=O)/C=C\COC(F)(F)F: 0.4

### C4H9BrN2O

NN1CCO[C@H](Br)C1: 0.0
ON1CCN(Br)CC1: 27.4